Calculated positions (Å), molecules relaxed and distorted. Atoms in the order of the SMILES, hydrogens last

## COC(=O)[C@@H]1C=C[C@@H](S)C=C1

81.1 kcal/mol higher:
atom x y z
C1 -2.731 -2.608 -0.493
O2 -1.878 -1.525 0.155
C3 -1.488 -0.604 -0.574
O4 -1.575 -0.557 -1.704
C5 -0.407 0.422 0.156
C6 -0.010 1.417 -0.764
C7 1.344 1.782 -0.711
C8 2.275 1.105 0.158
S9 3.211 2.342 1.216
C10 1.702 -0.090 0.998
C11 0.352 -0.400 1.009
H12 -3.578 -2.082 -1.089
H13 -2.205 -3.138 -1.210
H14 -3.043 -3.099 0.334
H15 -1.180 0.875 0.945
H16 -0.715 1.863 -1.373
H17 1.657 2.557 -1.418
H18 3.185 0.753 -0.505
H19 2.062 2.643 1.846
H20 2.701 -0.607 1.582
H21 0.189 -1.101 1.676

Relaxed:
atom x y z
C1 -2.732 -2.523 -0.478
O2 -1.941 -1.537 0.196
C3 -1.360 -0.642 -0.619
O4 -1.496 -0.641 -1.814
C5 -0.538 0.359 0.177
C6 0.024 1.415 -0.720
C7 1.313 1.750 -0.743
C8 2.345 1.109 0.125
S9 3.171 2.354 1.190
C10 1.806 -0.012 0.949
C11 0.515 -0.345 0.987
H12 -3.538 -2.047 -1.029
H13 -2.116 -3.092 -1.168
H14 -3.127 -3.163 0.304
H15 -1.252 0.813 0.876
H16 -0.672 1.912 -1.383
H17 1.658 2.533 -1.405
H18 3.175 0.753 -0.491
H19 2.065 2.704 1.858
H20 2.518 -0.547 1.564
H21 0.182 -1.153 1.622

## COc1ccc(/C=N\CC2CC2)cc1

51.1 kcal/mol higher:
atom x y z
C1 5.023 0.728 -1.030
O2 4.483 0.251 0.244
C3 3.155 0.363 0.400
C4 2.641 -0.087 1.643
C5 1.295 0.034 1.958
C6 0.446 0.434 1.044
C7 -1.054 0.551 1.409
N8 -2.127 0.266 0.663
C9 -2.061 0.037 -0.601
C10 -3.345 -0.720 -1.036
C11 -3.847 -1.821 -0.095
C12 -4.614 -0.595 -0.498
C13 0.846 0.850 -0.235
C14 2.237 0.813 -0.495
H15 4.531 0.085 -1.901
H16 4.799 1.776 -1.120
H17 6.018 0.549 -0.980
H18 3.358 -0.364 2.378
H19 1.042 -0.277 2.956
H20 -1.131 0.695 2.538
H21 -1.177 -0.604 -0.884
H22 -2.014 0.905 -1.258
H23 -3.293 -1.151 -2.124
H24 -4.138 -2.727 -0.458
H25 -3.419 -1.884 0.871
H26 -5.507 -0.737 -1.174
H27 -4.701 0.184 0.332
H28 0.185 1.262 -0.975
H29 2.577 1.139 -1.499

Relaxed:
atom x y z
C1 4.958 0.704 -1.026
O2 4.458 0.274 0.227
C3 3.120 0.367 0.421
C4 2.657 -0.055 1.670
C5 1.308 0.007 1.958
C6 0.378 0.458 1.012
C7 -1.044 0.491 1.416
N8 -2.109 0.312 0.739
C9 -2.058 -0.019 -0.673
C10 -3.262 -0.841 -1.070
C11 -3.850 -1.833 -0.111
C12 -4.604 -0.577 -0.458
C13 0.858 0.890 -0.222
C14 2.219 0.853 -0.523
H15 4.526 0.122 -1.842
H16 4.756 1.764 -1.187
H17 6.029 0.542 -0.990
H18 3.373 -0.416 2.393
H19 0.957 -0.307 2.934
H20 -1.194 0.672 2.480
H21 -1.143 -0.562 -0.933
H22 -2.063 0.913 -1.247
H23 -3.260 -1.131 -2.112
H24 -4.208 -2.772 -0.504
H25 -3.413 -1.875 0.876
H26 -5.474 -0.664 -1.090
H27 -4.646 0.185 0.306
H28 0.178 1.290 -0.959
H29 2.555 1.207 -1.484

## CC#C[C@H]1NC(=O)[C@@H]1C1CCC1

Relaxed:
atom x y z
C1 -4.520 -1.317 1.262
C2 -3.128 -0.886 1.189
C3 -1.975 -0.534 1.128
C4 -0.585 -0.108 1.045
N5 0.387 -0.971 1.723
C6 1.088 -1.304 0.596
O7 2.056 -1.995 0.414
C8 0.174 -0.432 -0.283
C9 0.836 0.722 -0.992
C10 1.930 0.407 -2.039
C11 2.688 1.659 -1.548
C12 1.878 1.581 -0.234
H13 -5.158 -0.503 1.601
H14 -4.627 -2.147 1.958
H15 -4.873 -1.644 0.286
H16 -0.486 0.939 1.338
H17 0.440 -1.305 2.671
H18 -0.430 -1.034 -0.962
H19 0.074 1.371 -1.430
H20 2.460 -0.505 -1.767
H21 1.632 0.361 -3.084
H22 2.416 2.541 -2.126
H23 3.771 1.601 -1.476
H24 2.405 0.985 0.512
H25 1.543 2.512 0.219

177.9 kcal/mol higher:
atom x y z
C1 -4.480 -1.182 1.436
C2 -3.195 -0.942 1.119
C3 -1.870 -0.398 1.079
C4 -0.557 -0.168 1.018
N5 0.310 -0.904 1.744
C6 0.961 -1.379 0.551
O7 2.135 -1.948 0.440
C8 0.162 -0.567 -0.289
C9 0.835 0.714 -1.074
C10 1.789 0.388 -2.068
C11 2.752 1.653 -1.601
C12 2.031 1.563 -0.306
H13 -4.993 -0.475 1.599
H14 -4.499 -2.087 1.989
H15 -4.899 -1.701 0.496
H16 -0.361 0.836 1.242
H17 0.563 -1.201 2.666
H18 -0.368 -1.156 -0.976
H19 0.141 1.484 -1.450
H20 2.623 -0.439 -1.816
H21 1.582 0.637 -3.096
H22 2.530 2.497 -2.195
H23 3.629 1.494 -1.405
H24 2.506 0.778 0.461
H25 1.652 2.535 0.351